Computed electron affinities of radicals (gas phase, 298.15 K, ±0.02 eV):

radical: anion, electron affinity (eV)
CS(=O)[CH]C(=O)C=CO: CS(=O)[CH-]C(=O)C=CO, 2.975
CS(=O)CC(=O)C=C[O]: CS(=O)CC(=O)C=C[O-], 3.366
CCc1cc([S])ccn1: CCc1cc([S-])ccn1, 2.824
CC([O])O: CC([O-])O, 2.340
[C]#CCC=CCC=O: [C-]#CCC=CCC=O, 3.211
C#CCC=C[CH]C=O: C#CCC=C[CH-]C=O, 1.968
[NH]C(=O)CC(O)C(O)F: [NH-]C(=O)CC(O)C(O)F, 3.747
NC(=O)[CH]C(O)C(O)F: NC(=O)[CH-]C(O)C(O)F, 2.434
NC(=O)CC([O])C(O)F: NC(=O)CC([O-])C(O)F, 3.553
NC(=O)CC(O)C([O])F: NC(=O)CC(O)C([O-])F, 3.555
C=C[N]C(C#N)C(=O)O: C=C[N-]C(C#N)C(=O)O, 2.679
C=CN[C](C#N)C(=O)O: C=CN[C-](C#N)C(=O)O, 2.307
[C]#CC1CCCC(F)C1: [C-]#CC1CCCC(F)C1, 3.131
COOC(C)[CH]C(=O)O: COOC(C)[CH-]C(=O)O, 2.242
COOC(C)CC([O])=O: COOC(C)CC(=O)[O-], 3.575
NCOC(=O)[C](N)Cl: NCOC(=O)[C-](N)Cl, 1.370